# Small molecules on a flake of graphene (C54H18), the lowest of 8 relaxations from just above the surface (from a machine-learned potential, ±0.6 kcal/mol), computed

molecule,energy gained (kcal/mol),outcome
C6H6,9.7,stays whole
CO,2.6,stays whole
Ar,2.0,stays whole
HCl,3.8,stays whole
CH3OH,5.2,stays whole
C2H2,3.4,stays whole
NH3,2.9,stays whole
H2O,3.2,stays whole
Br2,5.9,stays whole
Cl2,4.9,stays whole
CO2,3.8,stays whole
He,0.3,stays whole
SO2,5.7,stays whole
H2S,4.1,stays whole
CH4,3.0,stays whole
HCN,4.1,stays whole
HF,3.8,stays whole
Ne,0.6,stays whole
N2,2.4,stays whole
H2,1.2,stays whole
C2H4,4.1,stays whole
C2H6,4.6,stays whole